Calculated reaction enthalpies from bond strengths (gas phase, 298.15 K, bond dissociation enthalpies in kcal/mol, ±0.5 kcal/mol)

FCc1ccc(Cl)cc1 + C (methane) → Cc1ccc(CF)cc1 + Cl (hydrogen chloride): ΔH -4.6 kcal/mol
  broken: C-Cl in FCc1ccc(Cl)cc1 96.8, C-H in C (methane) 104.7
  formed: C-C in Cc1ccc(CF)cc1 103.1, Cl-H in Cl (hydrogen chloride) 103.0